Distorted molecules: calculated positions (Å) and forces (eV/Å, ±0.009); atoms in the order of the SMILES, hydrogens last

# COCCSSC[C@@H]1CO1

Energy above the relaxed shape: 1.019 eV

atom x y z Fx Fy Fz
C1 0.750 0.461 2.289 -0.026 -0.001 -0.003
O2 0.175 -0.541 1.478 0.031 0.001 0.003
C3 -1.228 -0.439 1.448 -0.003 -0.003 -0.003
C4 -1.803 -1.559 0.617 -0.011 0.004 -0.006
S5 -1.199 -1.644 -1.094 0.005 -0.009 0.005
S6 -1.676 0.178 -1.851 -0.006 0.012 -0.009
C7 -0.192 1.176 -1.526 -0.016 -0.016 0.045
C8 1.015 0.668 -2.251 -0.013 -0.140 -0.236
C9 1.953 -0.228 -1.584 2.335 -2.081 -2.440
O10 2.266 1.162 -1.765 0.059 -0.405 0.123
H11 1.827 0.331 2.250 0.011 -0.004 0.000
H12 0.410 0.372 3.325 0.005 0.002 -0.007
H13 0.496 1.461 1.922 -0.002 -0.001 0.004
H14 -1.634 -0.508 2.465 0.002 0.004 -0.004
H15 -1.535 0.530 1.034 -0.006 0.008 -0.001
H16 -2.889 -1.483 0.606 0.007 -0.001 0.004
H17 -1.525 -2.525 1.041 0.002 -0.008 0.004
H18 -0.460 2.176 -1.874 0.011 0.006 -0.004
H19 0.012 1.217 -0.458 -0.010 0.003 -0.004
H20 0.937 0.629 -3.332 0.001 0.002 0.016
H21 2.731 -1.111 -2.354 -2.576 2.842 2.560
H22 1.744 -0.524 -0.565 0.199 -0.216 -0.043

# C[S@@](=O)/C=N/CC1CCC1

Energy above the relaxed shape: 1.015 eV

atom x y z Fx Fy Fz
C1 1.173 1.355 -2.825 1.232 0.343 1.269
S2 0.489 2.887 -2.121 -1.868 -1.145 -0.886
O3 -0.816 3.118 -2.849 1.074 0.370 0.378
C4 -0.089 2.007 -0.633 -2.408 2.846 -2.555
N5 0.658 1.506 0.141 3.925 -4.382 4.578
C6 0.088 0.711 1.347 1.942 1.252 -1.803
C7 0.292 -0.805 1.196 0.232 3.906 -0.520
C8 -0.499 -1.429 0.098 0.000 -1.774 -1.719
C9 -0.717 -2.601 1.062 -0.553 0.477 1.248
C10 -0.424 -1.603 2.233 1.889 -1.586 1.062
H11 0.430 0.587 -2.990 -0.269 0.112 0.106
H12 1.962 1.041 -2.105 -0.643 -0.038 -0.344
H13 1.686 1.630 -3.717 0.135 0.176 -0.886
H14 -1.118 2.139 -0.420 -1.609 0.161 -0.536
H15 -0.924 1.040 1.446 -0.961 -0.233 0.291
H16 0.694 1.088 2.155 -0.047 0.029 0.583
H17 1.353 -0.966 1.150 0.415 -0.424 -0.080
H18 -0.096 -1.679 -0.911 0.160 0.322 0.845
H19 -1.423 -0.918 -0.091 -0.547 0.438 0.132
H20 -1.666 -3.057 1.162 -1.034 -0.618 -0.430
H21 0.041 -3.358 1.021 0.444 -0.259 -0.151
H22 0.297 -1.970 3.024 -1.220 0.294 -0.534
H23 -1.256 -1.063 2.668 -0.289 -0.266 -0.050

# OC/C=C/[C@@H](O)C1CCC1

Energy above the relaxed shape: 10.240 eV

atom x y z Fx Fy Fz
O1 -1.101 2.960 2.284 4.966 6.663 0.553
C2 -1.738 1.907 2.270 -9.247 -8.568 -0.923
C3 -1.564 0.987 0.952 -5.934 23.502 0.214
C4 -1.314 -0.113 0.943 5.997 -20.281 3.223
C5 -0.991 -0.886 -0.267 3.241 -5.620 4.992
O6 -1.302 -0.335 -1.348 9.339 2.612 -4.842
C7 0.857 -1.125 -0.443 -7.551 5.443 9.050
C8 1.191 -1.674 -1.563 6.872 -8.425 -9.758
C9 2.632 -0.928 -1.573 -4.380 0.395 4.164
C10 1.610 0.234 -0.608 3.845 -7.251 4.556
H11 -0.180 2.746 2.200 0.889 0.378 -0.033
H12 -1.698 1.087 3.140 0.325 1.872 -1.046
H13 -2.978 2.317 2.250 3.105 -1.606 0.168
H14 -1.809 1.710 0.004 0.895 -2.058 1.956
H15 -1.117 -0.681 2.095 -0.524 1.305 -3.373
H16 -1.512 -1.906 -0.175 1.094 0.664 0.079
H17 -2.112 -0.264 -1.479 -11.265 1.040 -1.889
H18 0.992 -1.641 0.498 0.806 -0.005 0.021
H19 1.473 -3.094 -1.745 -0.941 3.555 1.206
H20 0.724 -1.656 -2.535 -0.757 1.101 0.167
H21 3.261 -1.344 -0.813 0.762 -0.282 -0.347
H22 2.962 -0.421 -2.381 1.468 0.949 -2.598
H23 1.288 0.767 -1.319 -2.889 4.508 -4.817
H24 2.016 0.666 0.317 -0.115 0.109 -0.721